Interaction energies (calculated, gas phase, molecules kept rigid in the shapes that they have in contact, zero with the same shapes far apart, ±0.1 kcal/mol):

**CSC=N and aniline, Nc1ccccc1, C···C**

distance (Å),energy (kcal/mol)
2.81,-4.6
3.01,-7.4
3.21,-8.1
3.41,-7.7
3.61,-6.9
3.91,-5.4
4.21,-4.2
4.71,-2.6
5.21,-1.7
6.21,-0.8
7.21,-0.4
9.21,-0.1

**FC(F)N1CC1 and methanol, CO, N···H**

distance (Å),energy (kcal/mol)
1.58,-1.9
1.78,-5.6
1.98,-6.4
2.18,-6.0
2.38,-5.2
2.68,-3.8
2.98,-2.8
3.48,-1.6
3.98,-1.0
4.98,-0.4
5.98,-0.2
7.98,-0.1